Computed heats of reaction (gas phase, 298.15 K, ±0.03 eV)

| reaction | type | ΔH (eV) | Gibbs energy of reaction (eV) |
| --- | --- | --- | --- |
| CC(=O)Nc1ccncc1CN + chlorine, ClCl = CC(=O)Nc1ccncc1C(N)Cl + hydrogen chloride, Cl | chlorination of a saturated carbon | -1.307 | -1.286 |
| CC(=O)Nc1ccncc1CN + methane, C = CC(=O)Nc1ccncc1C + methylamine, CN | exchange of groups with methane | 0.345 | 0.236 |
| CC(=O)Nc1ccncc1CN + nitric acid, O[N+](=O)[O-] = CC(=O)Nc1c(CN)cncc1[N+](=O)[O-] + water, O | nitration of the aromatic ring with nitric acid | -1.011 | -0.926 |
| CC(=O)Nc1ccncc1CN + water, O = acetic acid, CC(=O)O + NCc1cnccc1N | hydrolysis of the C(=O)-N bond | 0.032 | -0.020 |
| CC(=O)Nc1ccncc1CN + chlorine, ClCl = NCc1cnccc1NC(=O)CCl + hydrogen chloride, Cl | chlorination of a saturated carbon | -1.136 | -1.083 |
| CC(=O)Nc1ccncc1CN + chlorine, ClCl = CC(=O)Nc1c(Cl)cncc1CN + hydrogen chloride, Cl | chlorination of the aromatic ring | -1.048 | -1.017 |
| CC(=O)Nc1ccncc1CN + nitric acid, O[N+](=O)[O-] = CC(=O)Nc1cc([N+](=O)[O-])ncc1CN + water, O | nitration of the aromatic ring with nitric acid | -1.239 | -1.179 |
| CC(=O)Nc1ccncc1CN + chlorine, ClCl = CC(=O)Nc1ccnc(Cl)c1CN + hydrogen chloride, Cl | chlorination of the aromatic ring | -1.306 | -1.276 |